Distorted molecules: calculated positions (bohr) and forces (hartree/bohr, ±0.00018); atoms in the order of the SMILES, hydrogens last

# CS(=O)(=O)OCc1ccc(Cl)cc1

Energy above the relaxed shape: 0.3390 hartree

C1: at (-3.590, 2.053, -1.728); force (0.0268, 0.0871, 0.1183)
S2: at (-1.078, 4.888, -1.571); force (-0.1871, -0.2380, 0.3203)
O3: at (-2.488, 6.820, -1.529); force (-0.1595, 0.3058, 0.0012)
O4: at (0.521, 3.930, -2.987); force (0.3376, -0.1258, -0.2936)
O5: at (0.123, 4.115, 1.628); force (-0.0243, 0.0255, -0.0786)
C6: at (2.321, 2.384, 1.319); force (-0.0172, 0.0888, -0.1372)
C7: at (1.740, -0.106, 1.139); force (0.0107, -0.1212, -0.1453)
C8: at (2.391, -1.622, -1.450); force (0.0378, 0.3217, 0.0951)
C9: at (1.998, -3.809, -1.489); force (-0.0804, -0.3192, -0.0523)
C10: at (0.395, -5.289, 0.180); force (0.0122, 0.0506, 0.0799)
Cl11: at (-0.131, -8.429, -0.015); force (-0.0001, -0.0116, -0.0130)
C12: at (-0.258, -4.051, 2.508); force (0.0152, -0.0227, -0.0570)
C13: at (0.465, -1.527, 2.704); force (-0.0347, 0.0116, 0.0681)
H14: at (-2.444, 0.492, -1.572); force (0.0155, -0.0395, -0.0012)
H15: at (-4.648, 2.559, 0.158); force (0.0165, -0.0219, -0.0364)
H16: at (-4.768, 2.330, -3.176); force (-0.0391, 0.0055, -0.0615)
H17: at (3.609, 3.097, -0.371); force (-0.0203, -0.0127, 0.0484)
H18: at (2.728, 2.683, 3.006); force (0.0786, 0.0311, 0.1480)
H19: at (3.128, -0.435, -2.903); force (0.0105, -0.0004, -0.0086)
H20: at (2.343, -4.898, -3.222); force (0.0062, 0.0031, 0.0027)
H21: at (-1.179, -4.872, 4.115); force (-0.0061, -0.0097, -0.0030)
H22: at (-0.222, -0.471, 4.341); force (0.0014, -0.0082, 0.0056)

# C[C@@H](CC#N)ON=O

Energy above the relaxed shape: 0.0204 hartree

C1: at (1.397, -0.691, -2.471); force (-0.0046, 0.0269, -0.0214)
C2: at (0.345, -0.570, 0.140); force (0.0059, -0.0199, 0.0213)
C3: at (-1.095, 1.829, 0.754); force (0.0186, 0.0235, -0.0132)
C4: at (0.673, 4.059, 0.619); force (-0.1500, -0.1739, 0.0075)
N5: at (1.986, 5.628, 0.550); force (0.1322, 0.1572, -0.0073)
O6: at (-1.402, -2.638, 0.318); force (-0.0098, -0.0039, -0.0096)
N7: at (-1.501, -3.547, 2.859); force (0.0595, 0.0604, 0.0083)
O8: at (-2.904, -5.119, 3.149); force (-0.0537, -0.0575, 0.0017)
H9: at (2.736, 0.872, -2.788); force (-0.0060, -0.0048, 0.0008)
H10: at (2.351, -2.401, -2.905); force (0.0094, -0.0173, 0.0048)
H11: at (-0.124, -0.555, -3.900); force (0.0051, 0.0037, 0.0088)
H12: at (1.820, -0.924, 1.595); force (-0.0066, 0.0054, -0.0096)
H13: at (-1.910, 1.801, 2.614); force (-0.0016, -0.0038, 0.0084)
H14: at (-2.628, 2.031, -0.607); force (0.0016, 0.0040, -0.0003)

# N#C[C@@H]1C[C@@H]1S

Energy above the relaxed shape: 0.0040 hartree

N1: at (4.025, -1.350, -3.151); force (-0.0477, 0.0071, 0.0180)
C2: at (1.972, -1.074, -2.314); force (0.0580, -0.0069, -0.0202)
C3: at (-0.484, -0.864, -1.238); force (-0.0124, -0.0021, 0.0040)
C4: at (-1.573, 1.699, -0.558); force (0.0052, 0.0001, -0.0047)
C5: at (-0.782, -0.120, 1.504); force (0.0135, 0.0271, -0.0165)
S6: at (1.831, 0.857, 3.321); force (0.0036, 0.0067, 0.0023)
H7: at (-1.753, -2.327, -1.882); force (-0.0029, 0.0020, -0.0011)
H8: at (-0.354, 3.317, -0.931); force (-0.0025, -0.0065, 0.0032)
H9: at (-3.556, 2.034, -0.950); force (0.0030, -0.0040, 0.0034)
H10: at (-2.251, -0.908, 2.552); force (-0.0211, -0.0175, 0.0104)
H11: at (2.871, -1.406, 3.593); force (0.0034, -0.0060, 0.0012)

# CO[C@@H](C[C@H]1CO1)N=O

Energy above the relaxed shape: 0.2352 hartree

C1: at (-0.243, -2.905, -4.007); force (-0.1681, 0.1735, -0.0697)
O2: at (-0.328, -0.496, -2.564); force (0.1269, -0.0359, -0.1540)
C3: at (-1.541, -0.293, -0.599); force (-0.0796, -0.0527, 0.1064)
C4: at (-0.628, 1.765, 1.033); force (0.0531, -0.0140, 0.0336)
C5: at (2.174, 1.016, 1.936); force (-0.0712, 0.0207, 0.0350)
C6: at (2.749, 1.801, 4.551); force (0.4107, -0.2680, -0.3165)
O7: at (2.418, -1.032, 3.616); force (-0.0201, 0.0376, 0.0156)
N8: at (-4.237, 0.149, -1.102); force (-0.0600, 0.0063, 0.0354)
O9: at (-5.041, 0.649, -3.198); force (0.0333, -0.0078, 0.0057)
H10: at (0.778, -2.492, -5.568); force (0.0391, 0.0069, -0.0425)
H11: at (0.106, -4.334, -3.068); force (0.0385, -0.1372, 0.0982)
H12: at (-2.625, -2.953, -4.923); force (0.0734, -0.0111, 0.0276)
H13: at (-1.434, -2.135, 0.713); force (-0.0141, 0.0304, -0.0230)
H14: at (-0.519, 3.492, -0.055); force (-0.0043, 0.0097, 0.0068)
H15: at (-1.539, 1.735, 2.865); force (-0.0183, 0.0130, -0.0060)
H16: at (3.398, 1.103, 0.486); force (0.0499, 0.0021, -0.0436)
H17: at (5.012, 1.796, 4.901); force (-0.0646, 0.0137, 0.0001)
H18: at (1.758, 2.503, 5.431); force (-0.3245, 0.2126, 0.2908)

# Cl[C@@H]1O[C@@H]1C1CC1

Energy above the relaxed shape: 0.1087 hartree

Cl1: at (-5.437, 1.942, 1.094); force (0.0202, -0.0321, -0.0077)
C2: at (-3.816, -1.135, 0.716); force (0.0324, 0.0010, 0.0696)
O3: at (-2.369, -1.968, 3.238); force (0.0129, 0.0349, -0.0935)
C4: at (-0.910, -1.345, 0.557); force (-0.0966, -0.0001, 0.0069)
C5: at (0.616, 1.081, 0.040); force (-0.1562, -0.0429, 0.1536)
C6: at (3.146, 0.365, 0.253); force (0.1106, 0.0863, 0.0292)
C7: at (1.906, 1.036, -2.134); force (0.0641, 0.0886, -0.1152)
H8: at (-5.198, -2.620, 0.377); force (0.0059, 0.0073, -0.0103)
H9: at (-0.472, -3.144, -0.467); force (0.0094, 0.0187, 0.0151)
H10: at (-0.254, 2.715, 1.176); force (0.0198, -0.0232, -0.0280)
H11: at (4.240, 2.066, 1.002); force (-0.0041, -0.0320, -0.0082)
H12: at (4.075, -1.366, 0.585); force (-0.0063, -0.0202, 0.0033)
H13: at (2.186, 3.089, -3.115); force (0.0013, -0.0588, 0.0217)
H14: at (1.837, -0.513, -3.294); force (-0.0132, -0.0274, -0.0366)

# CO/C=C(/C)O

Energy above the relaxed shape: 0.0224 hartree

C1: at (2.577, 0.568, 3.746); force (0.0405, 0.0115, 0.0015)
O2: at (1.497, -1.111, 2.051); force (-0.0186, -0.0070, -0.0008)
C3: at (-0.469, -0.020, 0.747); force (-0.0161, -0.0100, -0.0294)
C4: at (-0.731, -0.727, -1.737); force (-0.0393, 0.0590, 0.0411)
C5: at (-2.917, 0.368, -3.269); force (0.0061, -0.0382, -0.0361)
O6: at (0.993, -2.083, -2.959); force (-0.0518, 0.0169, -0.0709)
H7: at (1.269, 1.391, 5.137); force (0.0022, -0.0049, -0.0057)
H8: at (3.554, 2.052, 2.629); force (-0.0097, 0.0014, 0.0103)
H9: at (4.138, -0.473, 4.653); force (-0.0114, 0.0044, 0.0044)
H10: at (-1.875, 1.203, 1.762); force (0.0179, -0.0164, -0.0106)
H11: at (-4.087, -1.340, -4.037); force (0.0192, 0.0323, 0.0099)
H12: at (-2.100, 1.401, -4.957); force (-0.0119, -0.0120, 0.0181)
H13: at (-4.227, 1.611, -2.278); force (0.0085, -0.0030, 0.0055)
H14: at (2.035, -2.645, -1.766); force (0.0645, -0.0340, 0.0629)

# C/N=C(/CCc1ccccc1)P(C)C

Energy above the relaxed shape: 0.0324 hartree

C1: at (-3.424, -1.053, 5.264); force (0.0005, 0.0029, 0.0016)
N2: at (-1.779, -2.511, 3.632); force (0.0072, 0.0082, 0.0013)
C3: at (0.351, -1.617, 2.930); force (0.0165, 0.0062, -0.0065)
C4: at (1.934, -3.343, 1.270); force (-0.0032, -0.0039, 0.0000)
C5: at (0.504, -4.106, -1.134); force (0.0007, 0.0002, -0.0007)
C6: at (-0.186, -1.849, -2.723); force (-0.0004, -0.0007, 0.0006)
C7: at (1.667, -0.519, -4.047); force (0.0002, 0.0004, 0.0000)
C8: at (1.057, 1.626, -5.436); force (0.0003, 0.0004, -0.0003)
C9: at (-1.432, 2.470, -5.531); force (-0.0003, 0.0002, -0.0001)
C10: at (-3.298, 1.150, -4.236); force (0.0000, 0.0003, -0.0002)
C11: at (-2.674, -0.988, -2.839); force (0.0002, -0.0003, 0.0002)
P12: at (1.880, 1.577, 3.743); force (-0.1496, -0.0229, 0.0936)
C13: at (-0.562, 3.596, 2.110); force (0.0210, -0.0016, -0.0034)
C14: at (4.421, 1.946, 2.093); force (0.0923, 0.0107, -0.0775)
H15: at (-4.377, -2.341, 6.552); force (-0.0001, -0.0002, 0.0001)
H16: at (-2.441, 0.395, 6.370); force (0.0002, -0.0006, -0.0010)
H17: at (-4.877, -0.136, 4.123); force (-0.0001, 0.0000, 0.0000)
H18: at (2.379, -5.036, 2.358); force (0.0006, -0.0006, -0.0002)
H19: at (3.716, -2.457, 0.757); force (0.0007, -0.0003, -0.0007)
H20: at (1.683, -5.400, -2.226); force (-0.0001, 0.0000, -0.0004)
H21: at (-1.203, -5.112, -0.583); force (0.0000, -0.0001, 0.0002)
H22: at (3.606, -1.173, -3.993); force (0.0001, -0.0001, -0.0002)
H23: at (2.517, 2.633, -6.451); force (-0.0001, -0.0001, 0.0000)
H24: at (-1.912, 4.137, -6.610); force (0.0001, -0.0002, 0.0000)
H25: at (-5.237, 1.788, -4.307); force (0.0001, 0.0000, 0.0001)
H26: at (-4.122, -2.003, -1.812); force (-0.0001, 0.0000, 0.0002)
H27: at (-0.611, 3.063, 0.120); force (-0.0020, 0.0023, -0.0014)
H28: at (0.150, 5.521, 2.275); force (-0.0020, 0.0027, -0.0021)
H29: at (-2.472, 3.555, 2.867); force (0.0045, -0.0055, 0.0049)
H30: at (5.075, 3.871, 2.431); force (0.0030, -0.0001, -0.0015)
H31: at (4.108, 1.700, 0.072); force (0.0076, 0.0014, -0.0054)
H32: at (5.900, 0.666, 2.731); force (0.0020, 0.0016, -0.0012)

# NC/C=C(/O)Cc1ccco1

Energy above the relaxed shape: 0.2769 hartree

N1: at (4.643, -0.774, -2.799); force (0.0285, -0.1007, -0.2317)
C2: at (2.028, -1.440, -4.115); force (0.0027, 0.1032, 0.0047)
C3: at (0.058, 0.920, -3.628); force (0.0913, -0.0157, -0.0991)
C4: at (-1.712, 1.206, -2.019); force (0.0323, -0.1504, 0.0499)
O5: at (-3.199, 2.930, -1.760); force (-0.0984, 0.1702, -0.0004)
C6: at (-2.494, -0.924, -0.237); force (0.0207, -0.0624, 0.0052)
C7: at (-1.654, -0.703, 2.465); force (0.0939, 0.0037, -0.1130)
C8: at (-2.185, 0.392, 4.535); force (-0.1014, 0.0482, 0.0560)
C9: at (0.015, 0.723, 5.933); force (-0.0966, 0.0507, 0.2068)
C10: at (1.802, -0.277, 4.674); force (0.2068, 0.0511, 0.2426)
O11: at (1.162, -0.358, 2.624); force (-0.0465, -0.1192, -0.3416)
H12: at (4.854, 0.742, -3.787); force (0.0238, 0.0480, -0.0083)
H13: at (3.969, -0.485, -1.367); force (-0.0802, 0.0553, 0.2171)
H14: at (1.259, -2.908, -3.236); force (-0.0258, -0.0677, 0.0358)
H15: at (1.931, -1.718, -6.135); force (0.0179, -0.0015, -0.0027)
H16: at (0.169, 2.429, -5.173); force (0.0038, -0.0165, 0.0237)
H17: at (-2.705, 4.432, -2.779); force (-0.0092, -0.0210, 0.0141)
H18: at (-4.509, -0.993, 0.196); force (-0.0076, 0.0004, -0.0233)
H19: at (-1.799, -2.968, -1.207); force (-0.0235, 0.0555, 0.0334)
H20: at (-4.136, 1.136, 4.677); force (0.0150, -0.0089, 0.0198)
H21: at (-0.133, 1.199, 8.113); force (0.0103, -0.0106, -0.0512)
H22: at (4.000, -0.194, 5.543); force (-0.0577, -0.0117, -0.0378)